Bond lengths and angles (computed, gas phase, atoms numbered as in the SMILES, hydrogens last)

**C1C[C@H]2CC[C@H]3CC[C@H]3CC[C@@H]2CN1**

bond	length (Å)
C1-C2	1.520
C2-C3	1.527
C3-C4	1.529
C4-C5	1.538
C5-C6	1.514
C6-C7	1.541
C7-C8	1.543
C8-C9	1.551
C9-C10	1.524
C10-C11	1.538
C11-C12	1.535
C12-C13	1.526
C13-N14	1.457
N14-C1	1.457
C12-C3	1.533
C9-C6	1.561

angle	value (degrees)
C2-C1-N14	109.5
C1-C2-C3	110.6
C2-C3-C4	112.3
C2-C3-C12	109.2
C4-C3-C12	114.3
C3-C4-C5	115.3
C4-C5-C6	110.6
C5-C6-C7	120.6
C5-C6-C9	120.4
C7-C6-C9	88.8
C6-C7-C8	88.2
C7-C8-C9	89.1
C8-C9-C10	111.5
C8-C9-C6	87.2

**C1C[C@H]2CC[C@H]3CC[C@@H]3CC[C@@H]2CN1**

bond	length (Å)
C1-C2	1.520
C2-C3	1.529
C3-C4	1.536
C4-C5	1.535
C5-C6	1.521
C6-C7	1.545
C7-C8	1.543
C8-C9	1.543
C9-C10	1.519
C10-C11	1.530
C11-C12	1.536
C12-C13	1.524
C13-N14	1.456
N14-C1	1.457
C12-C3	1.532
C9-C6	1.550

angle	value (degrees)
C2-C1-N14	109.5
C1-C2-C3	111.1
C2-C3-C4	111.6
C2-C3-C12	109.0
C4-C3-C12	114.9
C3-C4-C5	117.5
C4-C5-C6	115.3
C5-C6-C7	118.7
C5-C6-C9	121.7
C7-C6-C9	87.4
C6-C7-C8	88.3
C7-C8-C9	87.7
C8-C9-C10	120.9
C8-C9-C6	88.1

**C1C[C@H]2CC[C@@H]3CC[C@H]3CC[C@H]2CN1**

bond	length (Å)
C1-C2	1.519
C2-C3	1.529
C3-C4	1.532
C4-C5	1.534
C5-C6	1.521
C6-C7	1.545
C7-C8	1.543
C8-C9	1.543
C9-C10	1.519
C10-C11	1.530
C11-C12	1.538
C12-C13	1.527
C13-N14	1.456
N14-C1	1.457
C12-C3	1.537
C9-C6	1.549

angle	value (degrees)
C2-C1-N14	108.9
C1-C2-C3	111.5
C2-C3-C4	109.7
C2-C3-C12	110.4
C4-C3-C12	115.2
C3-C4-C5	117.5
C4-C5-C6	115.6
C5-C6-C7	118.7
C5-C6-C9	121.7
C7-C6-C9	87.5
C6-C7-C8	88.2
C7-C8-C9	87.7
C8-C9-C10	121.0
C8-C9-C6	88.1

**C=C[C@H]1CO[C@H]([N+](=O)[O-])[C@@H]1/C=C\c1nn[nH]n1**

bond	length (Å)
C1=C2	1.332
C2-C3	1.493
C3-C4	1.529
C4-O5	1.440
O5-C6	1.371
C6-N7	1.531
N7=O8	1.220
N7-O9	1.220
C6-C10	1.532
C10-C11	1.495
C11=C12	1.338
C12-C13	1.453
C13:N14	1.361
N14:N15	1.306
N15:N16	1.317
N16:N17	1.319
C10-C3	1.537
N17:C13	1.332

angle	value (degrees)
C1-C2-C3	124.2
C2-C3-C4	113.6
C2-C3-C10	113.1
C4-C3-C10	102.0
C3-C4-O5	106.9
C4-O5-C6	110.7
O5-C6-N7	110.2
O5-C6-C10	107.0
N7-C6-C10	108.9
C6-N7-O8	117.7
C6-N7-O9	116.4
O8-N7-O9	125.8
C6-C10-C11	116.2
C6-C10-C3	101.5